Computed bonds broken and formed (gas phase, 298.15 K, bond dissociation enthalpies in kJ/mol, ±2 kJ/mol)

OCc1cncnc1 + CCl -> CCO + Clc1cncnc1; broken C-C in OCc1cncnc1 418.5, C-Cl in CCl 349.7; formed C-C in CCO 363.9, C-Cl in Clc1cncnc1 403.5; ΔH 768.2 - 767.4 = 0.8 kJ/mol